Conformers (calculated, isolated molecules, atoms numbered as in the SMILES, hydrogens last, ±0.1 kcal/mol)

OB(O)C1=CCC1:

conformer: shape | energy above the lowest (kcal/mol)
1: H8-O1-B2-O3 -180°; O1-B2-O3-H9 0°; O1-B2-C4-C5 0° | 0.00
2: H8-O1-B2-O3 180°; O1-B2-O3-H9 180°; O1-B2-C4-C5 -1° | 1.72
3: H8-O1-B2-O3 0°; O1-B2-O3-H9 0°; O1-B2-C4-C5 2° | 3.04

CC[C@@H]1CC[C@H](O)C1:

1: C1-C2-C3-C4 -176°; C5-C6-O7-H20 62° | 0.00
2: C1-C2-C3-C4 -62°; C5-C6-O7-H20 61° | 0.01
3: C1-C2-C3-C4 -174°; C5-C6-O7-H20 -173° | 0.21
4: C1-C2-C3-C4 -64°; C5-C6-O7-H20 -178° | 0.83
5: C1-C2-C3-C4 56°; C5-C6-O7-H20 62° | 1.13